Vibrations (computed, gas phase, harmonic)

C[C@@H](/C=N/O)O[C@H]1CC[C@H](NO)C[C@@H]1C=O, C10H18N2O4

Vibrational wavenumbers, cm⁻¹: 23, 32, 50, 66, 79, 93, 142, 161, 188, 217, 229, 243, 244, 268, 284, 308, 326, 358, 380, 415, 418, 449, 460, 491, 525, 558, 565, 581, 680, 802, 854, 875, 897, 914, 938, 947, 961, 975, 979, 1000, 1040, 1059, 1066, 1089, 1116, 1121, 1137, 1155, 1162, 1182, 1190, 1198, 1239, 1271, 1273, 1288, 1311, 1332, 1340, 1343, 1351, 1360, 1371, 1386, 1394, 1411, 1412, 1420, 1425, 1446, 1492, 1494, 1498, 1500, 1506, 1511, 1699, 1779, 2885, 2999, 3018, 3034, 3035, 3040, 3042, 3048, 3066, 3086, 3090, 3096, 3121, 3130, 3141, 3468, 3841, 3843
Zero-point energy: 755.6 kJ/mol
Entropy at 298.15 K (vibrations below 60 cm^-1 counted as 60): 554.4 J/(mol K)
Rotational constants (GHz): 0.697, 0.304, 0.250

C[C@@H](/C=N/O)O[C@H]1CC[C@H](NO)C[C@H]1C=O, C10H18N2O4

Vibrational wavenumbers, cm⁻¹: 22, 34, 59, 70, 78, 113, 130, 157, 182, 213, 220, 227, 252, 260, 264, 279, 327, 354, 404, 420, 439, 454, 471, 504, 527, 558, 583, 600, 713, 783, 848, 862, 890, 902, 926, 942, 948, 960, 976, 1004, 1008, 1032, 1059, 1084, 1105, 1122, 1127, 1158, 1162, 1174, 1190, 1227, 1239, 1272, 1277, 1285, 1322, 1333, 1335, 1342, 1348, 1364, 1373, 1395, 1405, 1412, 1414, 1421, 1430, 1446, 1482, 1494, 1497, 1500, 1505, 1506, 1700, 1769, 2963, 3001, 3006, 3008, 3018, 3033, 3036, 3048, 3074, 3094, 3098, 3121, 3122, 3132, 3137, 3451, 3840, 3842
Zero-point energy: 755.4 kJ/mol
Entropy at 298.15 K (vibrations below 60 cm^-1 counted as 60): 554.7 J/(mol K)
Rotational constants (GHz): 0.816, 0.279, 0.233

C[C@@H](/C=N/O)O[C@@H]1CCC[C@@]2(NC(=O)C3CCCC3)CCC[C@H]12, C18H30N2O3

Vibrational wavenumbers, cm⁻¹: 16, 18, 22, 36, 43, 65, 71, 81, 112, 118, 156, 178, 195, 207, 215, 220, 235, 255, 264, 284, 306, 312, 338, 361, 384, 418, 423, 447, 460, 505, 506, 534, 556, 576, 591, 610, 628, 653, 688, 722, 744, 770, 794, 832, 845, 860, 875, 880, 886, 897, 915, 924, 924, 935, 938, 944, 960, 968, 978, 985, 1009, 1025, 1031, 1034, 1048, 1069, 1079, 1089, 1102, 1104, 1120, 1125, 1139, 1159, 1163, 1170, 1189, 1198, 1205, 1218, 1241, 1247, 1255, 1259, 1265, 1271, 1272, 1290, 1304, 1315, 1328, 1328, 1332, 1342, 1342, 1346, 1350, 1356, 1356, 1370, 1372, 1382, 1386, 1402, 1405, 1412, 1425, 1447, 1482, 1484, 1490, 1490, 1494, 1494, 1496, 1500, 1504, 1504, 1514, 1521, 1559, 1701, 1732, 3012, 3017, 3026, 3031, 3032, 3038, 3040, 3043, 3043, 3047, 3047, 3050, 3057, 3060, 3071, 3075, 3086, 3093, 3096, 3100, 3105, 3108, 3117, 3118, 3125, 3126, 3135, 3144, 3587, 3841
Zero-point energy: 1236.8 kJ/mol
Entropy at 298.15 K (vibrations below 60 cm^-1 counted as 60): 663.3 J/(mol K)
Rotational constants (GHz): 0.360, 0.170, 0.141

C[C@@H](/C=N/O)O[C@H]1CCC[C@@]2(NC(=O)C3CCCC3)CCC[C@H]12, C18H30N2O3

Vibrational wavenumbers, cm⁻¹: 14, 17, 20, 32, 43, 66, 70, 81, 103, 136, 171, 178, 192, 207, 215, 218, 234, 257, 277, 280, 292, 311, 325, 343, 385, 403, 411, 446, 458, 477, 489, 501, 526, 537, 561, 593, 611, 627, 668, 702, 756, 775, 811, 839, 854, 873, 877, 886, 888, 903, 911, 924, 927, 938, 942, 948, 959, 961, 974, 1002, 1020, 1029, 1035, 1044, 1056, 1066, 1078, 1094, 1103, 1109, 1121, 1138, 1148, 1160, 1167, 1174, 1189, 1198, 1212, 1229, 1230, 1239, 1245, 1256, 1265, 1269, 1272, 1294, 1301, 1314, 1318, 1320, 1334, 1342, 1345, 1346, 1350, 1353, 1356, 1362, 1366, 1377, 1383, 1400, 1405, 1416, 1436, 1444, 1489, 1489, 1493, 1493, 1494, 1495, 1496, 1503, 1505, 1506, 1516, 1523, 1540, 1698, 1733, 3003, 3020, 3030, 3033, 3033, 3037, 3041, 3041, 3047, 3052, 3053, 3054, 3062, 3064, 3069, 3084, 3090, 3094, 3094, 3101, 3110, 3113, 3114, 3118, 3119, 3130, 3138, 3138, 3641, 3842
Zero-point energy: 1236.1 kJ/mol
Entropy at 298.15 K (vibrations below 60 cm^-1 counted as 60): 665.7 J/(mol K)
Rotational constants (GHz): 0.343, 0.167, 0.138

C[C@@H](/C=N/O)ON(C#N)c1nc(B(O)O)ns1, C6H8BN5O4S

Vibrational wavenumbers, cm⁻¹: 20, 26, 44, 60, 62, 83, 99, 136, 142, 182, 212, 224, 246, 259, 277, 308, 340, 396, 442, 445, 474, 484, 495, 533, 545, 576, 579, 583, 616, 642, 662, 752, 761, 813, 878, 918, 940, 951, 998, 1012, 1051, 1057, 1081, 1145, 1169, 1195, 1244, 1277, 1320, 1347, 1363, 1397, 1421, 1456, 1488, 1496, 1506, 1507, 1547, 1697, 2284, 3055, 3082, 3123, 3138, 3151, 3834, 3843, 3852
Zero-point energy: 444.7 kJ/mol
Entropy at 298.15 K (vibrations below 60 cm^-1 counted as 60): 566.6 J/(mol K)
Rotational constants (GHz): 0.670, 0.246, 0.223

C[C@@H](/C=N\O)ON(C#N)c1nc(B(O)O)ns1, C6H8BN5O4S

Vibrational wavenumbers, cm⁻¹: 17, 27, 42, 53, 60, 78, 92, 126, 141, 182, 217, 225, 252, 273, 303, 317, 340, 392, 410, 457, 457, 496, 525, 545, 579, 581, 614, 616, 638, 656, 688, 728, 752, 810, 871, 889, 906, 922, 958, 1013, 1050, 1057, 1077, 1169, 1186, 1216, 1262, 1297, 1317, 1348, 1368, 1389, 1413, 1428, 1488, 1494, 1505, 1506, 1549, 1702, 2280, 3054, 3124, 3142, 3147, 3179, 3839, 3849, 3851
Zero-point energy: 445.8 kJ/mol
Entropy at 298.15 K (vibrations below 60 cm^-1 counted as 60): 565.4 J/(mol K)
Rotational constants (GHz): 0.623, 0.295, 0.242